**Calculated deprotonation enthalpies (gas phase, 298.15 K, machine-learned potential, ±0.02 eV)**

CC=Cc1cccc(CO)c1

{"ion_formed": "CC=Cc1cccc(C[O-])c1", "atom": "O", "deprotonation_enthalpy_ev": 15.983}

NN1CCN(N)CC1

{"ion_formed": "[NH-]N1CCN(N)CC1", "atom": "N", "deprotonation_enthalpy_ev": 16.879}

C=CCC#COC(C)=O

{"ion_formed": "C=CCC#COC([CH2-])=O", "atom": "C", "deprotonation_enthalpy_ev": 15.509}